**Calculated geometry of C1CN[C@@H]2O[C@H](CCc3nn[nH]n3)CC[C@H]2C1, C11H19N5O (isolated molecules, Å, at the energy minimum)**

Rotational constants (GHz): 0.754, 0.370, 0.267

36
C1CN[C@@H]2O[C@H](CCc3nn[nH]n3)CC[C@H]2C1 C11H19N5O
C 0.8624 -2.2339 -0.4873
H -0.0724 -2.7992 -0.5243
C 0.6566 -0.9262 -1.2389
C -0.4209 1.6478 2.5678
C 0.6738 -0.5559 3.0159
H -1.2855 0.0395 3.6828
H -3.3016 2.5118 -2.0645
N -2.0400 1.1559 -2.9425
H 1.2946 -2.8889 1.5344
C 0.1307 0.2335 0.7237
N -1.3248 2.9651 -1.8635
N -0.2648 2.3276 -2.2913
H -0.8508 -1.5245 -2.6190
H -1.1617 2.3673 2.9135
C -0.3005 0.4906 3.5480
H 0.0302 0.8651 4.5176
H 0.7960 -1.8568 -3.1518
H 1.6090 -0.3732 -1.2587
N -0.8430 1.1502 1.2600
H -0.1446 -0.0613 -4.5093
N -2.3530 2.2450 -2.2628
H 1.1816 0.5739 -3.5404
C -0.7152 1.2235 -2.9349
H -0.7248 -1.4473 1.6493
O -0.3109 -0.1322 -0.5639
H 1.6308 -2.8270 -0.9871
H 0.7213 -1.4211 3.6799
H 1.6817 -0.1284 2.9789
H 2.2537 -1.5211 0.9948
C 0.2692 -0.9901 1.6136
H 1.1285 0.7093 0.6223
H 0.5481 2.1683 2.5143
C 1.2504 -1.9591 0.9645
H -0.9373 1.9222 0.6093
C 0.1715 0.1678 -3.4920
C 0.1616 -1.1183 -2.6582